# Computed bonds broken and formed (gas phase, 298.15 K, bond dissociation enthalpies in kJ/mol, ±2 kJ/mol)

CC(=O)COC(=O)CCl + Cl -> O=C(CCl)COC(=O)CCl + [H][H]: ΔH 82.3 kJ/mol
  broken: C-H in CC(=O)COC(=O)CCl 405.2, Cl-H in Cl 431.1
  formed: C-Cl in O=C(CCl)COC(=O)CCl 318.6, H-H in [H][H] 435.4